# Conformers (calculated, isolated molecules, atoms numbered as in the SMILES, hydrogens last, from a machine-learned potential, ±0.4 kJ/mol)

## CN(C)[C@@]1(N)CC[C@@H]2CC[C@@H]3[C@@H](S)CCC[C@@]231

{"conformer": "1", "shape": "C1-N2-C4-N5 -40°; N2-C4-N5-H24 -44°; C11-C12-S13-H37 -70°; C10 on C11 equatorial; S13 on C12 equatorial; C4 on C17 axial; C8 on C17 equatorial", "energy_above_the_lowest_kj_per_mol": 0.00}
{"conformer": "2", "shape": "C1-N2-C4-N5 -40°; N2-C4-N5-H24 74°; C11-C12-S13-H37 165°; C10 on C11 equatorial; S13 on C12 equatorial; C4 on C17 axial; C8 on C17 equatorial", "energy_above_the_lowest_kj_per_mol": 2.00}
{"conformer": "3", "shape": "C1-N2-C4-N5 -76°; N2-C4-N5-H24 166°; C11-C12-S13-H37 -69°; C10 on C11 equatorial; S13 on C12 equatorial; C4 on C17 axial; C8 on C17 equatorial", "energy_above_the_lowest_kj_per_mol": 8.43}
{"conformer": "4", "shape": "C1-N2-C4-N5 -76°; N2-C4-N5-H24 165°; C11-C12-S13-H37 61°; C10 on C11 equatorial; S13 on C12 equatorial; C4 on C17 axial; C8 on C17 equatorial", "energy_above_the_lowest_kj_per_mol": 9.04}

## CN(C)[C@@]1(N)CC[C@@H]2CC[C@@H]3[C@@H](S)CCC[C@]231

{"conformer": "1", "shape": "C1-N2-C4-N5 29°; N2-C4-N5-H24 -58°; C11-C12-S13-H37 -67°; C10 on C11 axial; S13 on C12 axial; C4 on C17 axial; C8 on C17 equatorial", "energy_above_the_lowest_kj_per_mol": 0.00}
{"conformer": "2", "shape": "C1-N2-C4-N5 -161°; N2-C4-N5-H24 -70°; C11-C12-S13-H37 -57°; C10 on C11 axial; S13 on C12 axial; C4 on C17 axial; C8 on C17 equatorial", "energy_above_the_lowest_kj_per_mol": 7.75}
{"conformer": "3", "shape": "C1-N2-C4-N5 40°; N2-C4-N5-H24 -48°; C11-C12-S13-H37 62°", "energy_above_the_lowest_kj_per_mol": 14.99}
{"conformer": "4", "shape": "C1-N2-C4-N5 43°; N2-C4-N5-H24 173°; C11-C12-S13-H37 -175°", "energy_above_the_lowest_kj_per_mol": 15.80}
{"conformer": "5", "shape": "C1-N2-C4-N5 78°; N2-C4-N5-H24 -54°; C11-C12-S13-H37 97°; C10 on C11 axial; S13 on C12 axial; C4 on C17 axial; C8 on C17 equatorial", "energy_above_the_lowest_kj_per_mol": 18.28}

## CN(C)[C@@]1(N)CC[C@@H]2CC[C@H]3[C@H](S)CCC[C@]231

{"conformer": "1", "shape": "C1-N2-C4-N5 -52°; N2-C4-N5-H24 -52°; C11-C12-S13-H37 64°; C10 on C11 equatorial; S13 on C12 equatorial; C4 on C17 axial; C8 on C17 equatorial", "energy_above_the_lowest_kj_per_mol": 0.00}
{"conformer": "2", "shape": "C1-N2-C4-N5 -52°; N2-C4-N5-H24 66°; C11-C12-S13-H37 -58°; C10 on C11 equatorial; S13 on C12 equatorial; C4 on C17 axial; C8 on C17 equatorial", "energy_above_the_lowest_kj_per_mol": 0.42}
{"conformer": "3", "shape": "C1-N2-C4-N5 71°; N2-C4-N5-H24 -176°; C11-C12-S13-H37 -60°", "energy_above_the_lowest_kj_per_mol": 3.60}
{"conformer": "4", "shape": "C1-N2-C4-N5 -57°; N2-C4-N5-H24 171°; C11-C12-S13-H37 -58°; C10 on C11 equatorial; S13 on C12 equatorial; C4 on C17 axial; C8 on C17 equatorial", "energy_above_the_lowest_kj_per_mol": 5.44}
{"conformer": "5", "shape": "C1-N2-C4-N5 -57°; N2-C4-N5-H24 57°; C11-C12-S13-H37 65°; C10 on C11 equatorial; S13 on C12 equatorial; C4 on C17 axial; C8 on C17 equatorial", "energy_above_the_lowest_kj_per_mol": 5.50}

## CN(C)[C@@]1(N)CCN[C@@](CO)(B(O)O)[C@@H]1F

{"conformer": "1", "shape": "C1-N2-C4-N5 39°; N2-C4-N5-H23 158°; N8-C9-C10-O11 -56°; C9-C10-O11-H32 170°; N8-C9-B12-O13 -159°; hydrogen bond O14-H···N8 2.28 Å", "energy_above_the_lowest_kj_per_mol": 0.00}
{"conformer": "2", "shape": "C1-N2-C4-N5 47°; N2-C4-N5-H23 171°; N8-C9-C10-O11 -162°; C9-C10-O11-H32 79°; N8-C9-B12-O13 -9°; N2 on C4 axial; N5 on C4 equatorial; C10 on C9 equatorial; B12 on C9 axial; F16 on C15 axial", "energy_above_the_lowest_kj_per_mol": 25.15}

## CN(C)[C@@]1(N)CCN[C@@](CO)(B(O)O)[C@H]1F

{"conformer": "1", "shape": "C1-N2-C4-N5 69°; N2-C4-N5-H23 41°; N8-C9-C10-O11 67°; C9-C10-O11-H32 79°; N8-C9-B12-O13 -161°; N2 on C4 equatorial; N5 on C4 axial; C10 on C9 axial; B12 on C9 equatorial; F16 on C15 axial; hydrogen bond O14-H···N8 2.18 Å", "energy_above_the_lowest_kj_per_mol": 0.00}
{"conformer": "2", "shape": "C1-N2-C4-N5 73°; N2-C4-N5-H23 -65°; N8-C9-C10-O11 51°; C9-C10-O11-H32 -41°; N8-C9-B12-O13 88°; N2 on C4 equatorial; N5 on C4 axial; C10 on C9 axial; B12 on C9 equatorial; F16 on C15 axial; hydrogen bond O11-H···N8 2.12 Å; hydrogen bond O14-H···O11 1.84 Å", "energy_above_the_lowest_kj_per_mol": 6.07}
{"conformer": "3", "shape": "C1-N2-C4-N5 46°; N2-C4-N5-H23 -78°; N8-C9-C10-O11 61°; C9-C10-O11-H32 -82°; N8-C9-B12-O13 -9°; N2 on C4 axial; N5 on C4 equatorial; C10 on C9 equatorial; B12 on C9 axial; F16 on C15 equatorial", "energy_above_the_lowest_kj_per_mol": 12.05}
{"conformer": "4", "shape": "C1-N2-C4-N5 61°; N2-C4-N5-H23 51°; N8-C9-C10-O11 58°; C9-C10-O11-H32 -73°; N8-C9-B12-O13 -13°; hydrogen bond N5-H···N8 2.25 Å", "energy_above_the_lowest_kj_per_mol": 28.81}

## CN(C)[C@@]1(N)CCN[C@](CO)(B(O)O)[C@H]1F

{"conformer": "1", "shape": "C1-N2-C4-N5 72°; N2-C4-N5-H23 -55°; N8-C9-C10-O11 49°; C9-C10-O11-H32 -158°; N8-C9-B12-O13 18°; N2 on C4 equatorial; N5 on C4 axial; C10 on C9 equatorial; B12 on C9 axial; F16 on C15 axial; hydrogen bond O13-H···N8 2.17 Å", "energy_above_the_lowest_kj_per_mol": 0.00}
{"conformer": "2", "shape": "C1-N2-C4-N5 -61°; N2-C4-N5-H23 -57°; N8-C9-C10-O11 -53°; C9-C10-O11-H32 52°; N8-C9-B12-O13 31°; hydrogen bond O11-H···N8 2.21 Å", "energy_above_the_lowest_kj_per_mol": 7.90}
{"conformer": "3", "shape": "C1-N2-C4-N5 -71°; N2-C4-N5-H23 -25°; N8-C9-C10-O11 -59°; C9-C10-O11-H32 177°; N8-C9-B12-O13 13°; hydrogen bond O13-H···N8 2.16 Å", "energy_above_the_lowest_kj_per_mol": 15.36}
{"conformer": "4", "shape": "C1-N2-C4-N5 -170°; N2-C4-N5-H23 -58°; N8-C9-C10-O11 -58°; C9-C10-O11-H32 180°; N8-C9-B12-O13 5°; hydrogen bond O13-H···N8 2.09 Å", "energy_above_the_lowest_kj_per_mol": 16.02}
{"conformer": "5", "shape": "C1-N2-C4-N5 -64°; N2-C4-N5-H23 -63°; N8-C9-C10-O11 -69°; C9-C10-O11-H32 172°; N8-C9-B12-O13 4°; N2 on C4 equatorial; N5 on C4 axial; C10 on C9 equatorial; B12 on C9 axial; F16 on C15 axial", "energy_above_the_lowest_kj_per_mol": 40.97}